Calculated bonds broken and formed (gas phase, 298.15 K, bond dissociation enthalpies in kcal/mol, from a machine-learned potential, ±0.6 kcal/mol):

CC(=O)CC(=O)C=CCS(C)(=O)=O + [H][H] -> C + CS(=O)(=O)CC=CC(=O)CC=O
Broken: C-C in CC(=O)CC(=O)C=CCS(C)(=O)=O 85.6, H-H in [H][H] 104.1
Formed: C-H in C 104.7, C-H in CS(=O)(=O)CC=CC(=O)CC=O 89.7
ΔH = 189.7 - 194.4 = -4.7 kcal/mol

OCc1nc(Cl)c[nH]1 + F -> Fc1nc(Cl)c[nH]1 + CO
Broken: C-C in OCc1nc(Cl)c[nH]1 107.1, F-H in F 136.3
Formed: C-F in Fc1nc(Cl)c[nH]1 129.3, C-H in CO 96.0
ΔH = 243.4 - 225.3 = 18.1 kcal/mol

CC(=O)c1cnc(S(C)(=O)=O)nc1 + C -> Cc1cnc(S(C)(=O)=O)nc1 + CC=O
Broken: C-C in CC(=O)c1cnc(S(C)(=O)=O)nc1 98.2, C-H in C 104.7
Formed: C-C in Cc1cnc(S(C)(=O)=O)nc1 106.5, C-H in CC=O 89.1
ΔH = 202.9 - 195.6 = 7.3 kcal/mol